## Isomers of C12H22N2O (calculated, isolated molecules, 298.15 K, machine-learned potential, ±0.2 kcal/mol)

isomer	enthalpy above the lowest of these (kcal/mol)
CN(C)[C@H]1C[C@@H]1O[C@]12CCC[C@H]1CCN2	0.0
CN(C)[C@H]1C[C@H]1O[C@@]12CCC[C@@H]1CCN2	2.6
CN(C)[C@H]1C[C@H]1O[C@]12CCC[C@@H]1CCN2	11.6
CN(C)[C@H]1C[C@H]1O[C@@]12CCC[C@H]1CCN2	12.3